Bond strengths (computed, isolated molecules, 298.15 K, ±0.5 kcal/mol)

CCCSSCC(F)F

{"bond": "C-C", "radicals_formed": "methyl radical ([CH3]) + [CH2]CSSCC(F)F", "bond_dissociation_enthalpy_kcal_per_mol": 88.6}
{"bond": "C-C", "radicals_formed": "ethyl radical ([CH2]C) + [CH2]SSCC(F)F", "bond_dissociation_enthalpy_kcal_per_mol": 84.1}
{"bond": "C-S", "radicals_formed": "[CH2]CC + FC(F)CS[S]", "bond_dissociation_enthalpy_kcal_per_mol": 60.5}
{"bond": "S-S", "radicals_formed": "CCC[S] + FC(F)C[S]", "bond_dissociation_enthalpy_kcal_per_mol": 65.9}
{"bond": "C-S", "radicals_formed": "CCCS[S] + [CH2]C(F)F", "bond_dissociation_enthalpy_kcal_per_mol": 59.5}
{"bond": "C-C", "radicals_formed": "[CH2]SSCCC + F[CH]F", "bond_dissociation_enthalpy_kcal_per_mol": 88.6}
{"bond": "C-F", "radicals_formed": "CCCSSC[CH]F + fluorine atom ([F])", "bond_dissociation_enthalpy_kcal_per_mol": 119.3}
{"bond": "C-H", "radicals_formed": "[CH2]CCSSCC(F)F + hydrogen atom ([H])", "bond_dissociation_enthalpy_kcal_per_mol": 101.7}
{"bond": "C-H", "radicals_formed": "C[CH]CSSCC(F)F + hydrogen atom ([H])", "bond_dissociation_enthalpy_kcal_per_mol": 97.0}
{"bond": "C-H", "radicals_formed": "CC[CH]SSCC(F)F + hydrogen atom ([H])", "bond_dissociation_enthalpy_kcal_per_mol": 94.4}
{"bond": "C-H", "radicals_formed": "CCCSS[CH]C(F)F + hydrogen atom ([H])", "bond_dissociation_enthalpy_kcal_per_mol": 95.8}
{"bond": "C-H", "radicals_formed": "CCCSSC[C](F)F + hydrogen atom ([H])", "bond_dissociation_enthalpy_kcal_per_mol": 101.1}

CCCSSCCC#N

{"bond": "C-C", "radicals_formed": "methyl radical ([CH3]) + [CH2]CSSCCC#N", "bond_dissociation_enthalpy_kcal_per_mol": 89.2}
{"bond": "C-C", "radicals_formed": "ethyl radical ([CH2]C) + [CH2]SSCCC#N", "bond_dissociation_enthalpy_kcal_per_mol": 84.3}
{"bond": "C-S", "radicals_formed": "[CH2]CC + N#CCCS[S]", "bond_dissociation_enthalpy_kcal_per_mol": 60.8}
{"bond": "S-S", "radicals_formed": "CCC[S] + N#CCC[S]", "bond_dissociation_enthalpy_kcal_per_mol": 66.9}
{"bond": "C-S", "radicals_formed": "CCCS[S] + [CH2]CC#N", "bond_dissociation_enthalpy_kcal_per_mol": 59.9}
{"bond": "C-C", "radicals_formed": "[CH2]SSCCC + [CH2]C#N", "bond_dissociation_enthalpy_kcal_per_mol": 77.6}
{"bond": "C-C", "radicals_formed": "[CH2]CSSCCC + [C]#N", "bond_dissociation_enthalpy_kcal_per_mol": 119.5}
{"bond": "C-H", "radicals_formed": "[CH2]CCSSCCC#N + hydrogen atom ([H])", "bond_dissociation_enthalpy_kcal_per_mol": 101.6}
{"bond": "C-H", "radicals_formed": "C[CH]CSSCCC#N + hydrogen atom ([H])", "bond_dissociation_enthalpy_kcal_per_mol": 96.9}
{"bond": "C-H", "radicals_formed": "CC[CH]SSCCC#N + hydrogen atom ([H])", "bond_dissociation_enthalpy_kcal_per_mol": 94.8}
{"bond": "C-H", "radicals_formed": "CCCSS[CH]CC#N + hydrogen atom ([H])", "bond_dissociation_enthalpy_kcal_per_mol": 94.8}
{"bond": "C-H", "radicals_formed": "CCCSSC[CH]C#N + hydrogen atom ([H])", "bond_dissociation_enthalpy_kcal_per_mol": 92.8}

CCCSSCS(C)(=O)=O

{"bond": "C-C", "radicals_formed": "methyl radical ([CH3]) + [CH2]CSSCS(C)(=O)=O", "bond_dissociation_enthalpy_kcal_per_mol": 88.9}
{"bond": "C-C", "radicals_formed": "ethyl radical ([CH2]C) + [CH2]SSCS(C)(=O)=O", "bond_dissociation_enthalpy_kcal_per_mol": 85.2}
{"bond": "C-S", "radicals_formed": "[CH2]CC + CS(=O)(=O)CS[S]", "bond_dissociation_enthalpy_kcal_per_mol": 62.6}
{"bond": "S-S", "radicals_formed": "CCC[S] + CS(=O)(=O)C[S]", "bond_dissociation_enthalpy_kcal_per_mol": 67.7}
{"bond": "C-S", "radicals_formed": "CCCS[S] + [CH2]S(C)(=O)=O", "bond_dissociation_enthalpy_kcal_per_mol": 61.1}
{"bond": "C-S", "radicals_formed": "[CH2]SSCCC + C[S](=O)=O", "bond_dissociation_enthalpy_kcal_per_mol": 65.6}
{"bond": "C-S", "radicals_formed": "CCCSSC[S](=O)=O + methyl radical ([CH3])", "bond_dissociation_enthalpy_kcal_per_mol": 72.7}
{"bond": "C-H", "radicals_formed": "[CH2]CCSSCS(C)(=O)=O + hydrogen atom ([H])", "bond_dissociation_enthalpy_kcal_per_mol": 102.0}
{"bond": "C-H", "radicals_formed": "C[CH]CSSCS(C)(=O)=O + hydrogen atom ([H])", "bond_dissociation_enthalpy_kcal_per_mol": 97.2}
{"bond": "C-H", "radicals_formed": "CC[CH]SSCS(C)(=O)=O + hydrogen atom ([H])", "bond_dissociation_enthalpy_kcal_per_mol": 96.3}
{"bond": "C-H", "radicals_formed": "CCCSS[CH]S(C)(=O)=O + hydrogen atom ([H])", "bond_dissociation_enthalpy_kcal_per_mol": 94.7}
{"bond": "C-H", "radicals_formed": "[CH2]S(=O)(=O)CSSCCC + hydrogen atom ([H])", "bond_dissociation_enthalpy_kcal_per_mol": 104.8}

CCSSC

{"bond": "C-C", "radicals_formed": "methyl radical ([CH3]) + [CH2]SSC", "bond_dissociation_enthalpy_kcal_per_mol": 84.4}
{"bond": "C-S", "radicals_formed": "ethyl radical ([CH2]C) + CS[S]", "bond_dissociation_enthalpy_kcal_per_mol": 58.7}
{"bond": "S-S", "radicals_formed": "CC[S] + C[S]", "bond_dissociation_enthalpy_kcal_per_mol": 64.7}
{"bond": "C-S", "radicals_formed": "CCS[S] + methyl radical ([CH3])", "bond_dissociation_enthalpy_kcal_per_mol": 58.3}
{"bond": "C-H", "radicals_formed": "[CH2]CSSC + hydrogen atom ([H])", "bond_dissociation_enthalpy_kcal_per_mol": 100.4}
{"bond": "C-H", "radicals_formed": "C[CH]SSC + hydrogen atom ([H])", "bond_dissociation_enthalpy_kcal_per_mol": 94.1}
{"bond": "C-H", "radicals_formed": "[CH2]SSCC + hydrogen atom ([H])", "bond_dissociation_enthalpy_kcal_per_mol": 95.2}

CCSSCC(=O)O

{"bond": "C-C", "radicals_formed": "methyl radical ([CH3]) + [CH2]SSCC(=O)O", "bond_dissociation_enthalpy_kcal_per_mol": 85.3}
{"bond": "C-S", "radicals_formed": "ethyl radical ([CH2]C) + O=C(O)CS[S]", "bond_dissociation_enthalpy_kcal_per_mol": 61.0}
{"bond": "S-S", "radicals_formed": "CC[S] + O=C(O)C[S]", "bond_dissociation_enthalpy_kcal_per_mol": 66.8}
{"bond": "C-S", "radicals_formed": "CCS[S] + [CH2]C(=O)O", "bond_dissociation_enthalpy_kcal_per_mol": 53.0}
{"bond": "C-C", "radicals_formed": "[CH2]SSCC + O=[C]O", "bond_dissociation_enthalpy_kcal_per_mol": 85.0}
{"bond": "C-O", "radicals_formed": "CCSSC[C]=O + hydroxyl radical ([OH])", "bond_dissociation_enthalpy_kcal_per_mol": 107.8}
{"bond": "C-H", "radicals_formed": "[CH2]CSSCC(=O)O + hydrogen atom ([H])", "bond_dissociation_enthalpy_kcal_per_mol": 100.7}
{"bond": "C-H", "radicals_formed": "C[CH]SSCC(=O)O + hydrogen atom ([H])", "bond_dissociation_enthalpy_kcal_per_mol": 95.1}
{"bond": "C-H", "radicals_formed": "CCSS[CH]C(=O)O + hydrogen atom ([H])", "bond_dissociation_enthalpy_kcal_per_mol": 87.5}
{"bond": "O-H", "radicals_formed": "CCSSCC([O])=O + hydrogen atom ([H])", "bond_dissociation_enthalpy_kcal_per_mol": 108.5}

CCSSC[SiH3]

{"bond": "C-C", "radicals_formed": "methyl radical ([CH3]) + [CH2]SSC[SiH3]", "bond_dissociation_enthalpy_kcal_per_mol": 84.5}
{"bond": "C-S", "radicals_formed": "ethyl radical ([CH2]C) + [SiH3]CS[S]", "bond_dissociation_enthalpy_kcal_per_mol": 58.5}
{"bond": "S-S", "radicals_formed": "CC[S] + [SiH3]C[S]", "bond_dissociation_enthalpy_kcal_per_mol": 63.4}
{"bond": "C-S", "radicals_formed": "CCS[S] + [CH2][SiH3]", "bond_dissociation_enthalpy_kcal_per_mol": 56.2}
{"bond": "C-Si", "radicals_formed": "[CH2]SSCC + [SiH3]", "bond_dissociation_enthalpy_kcal_per_mol": 80.3}
{"bond": "C-H", "radicals_formed": "[CH2]CSSC[SiH3] + hydrogen atom ([H])", "bond_dissociation_enthalpy_kcal_per_mol": 100.4}
{"bond": "C-H", "radicals_formed": "C[CH]SSC[SiH3] + hydrogen atom ([H])", "bond_dissociation_enthalpy_kcal_per_mol": 94.0}
{"bond": "C-H", "radicals_formed": "CCSS[CH][SiH3] + hydrogen atom ([H])", "bond_dissociation_enthalpy_kcal_per_mol": 90.2}
{"bond": "Si-H", "radicals_formed": "CCSSC[SiH2] + hydrogen atom ([H])", "bond_dissociation_enthalpy_kcal_per_mol": 91.7}

CN(C)CSSCC1CC1

{"bond": "C-N", "radicals_formed": "methyl radical ([CH3]) + C[N]CSSCC1CC1", "bond_dissociation_enthalpy_kcal_per_mol": 79.4}
{"bond": "C-N", "radicals_formed": "C[N]C + [CH2]SSCC1CC1", "bond_dissociation_enthalpy_kcal_per_mol": 75.5}
{"bond": "C-S", "radicals_formed": "[CH2]N(C)C + [S]SCC1CC1", "bond_dissociation_enthalpy_kcal_per_mol": 52.4}
{"bond": "S-S", "radicals_formed": "CN(C)C[S] + [S]CC1CC1", "bond_dissociation_enthalpy_kcal_per_mol": 65.3}
{"bond": "C-S", "radicals_formed": "CN(C)CS[S] + [CH2]C1CC1", "bond_dissociation_enthalpy_kcal_per_mol": 56.9}
{"bond": "C-C", "radicals_formed": "[CH2]SSCN(C)C + [CH]1CC1", "bond_dissociation_enthalpy_kcal_per_mol": 92.8}
{"bond": "C-H", "radicals_formed": "[CH2]N(C)CSSCC1CC1 + hydrogen atom ([H])", "bond_dissociation_enthalpy_kcal_per_mol": 93.0}
{"bond": "C-H", "radicals_formed": "CN(C)[CH]SSCC1CC1 + hydrogen atom ([H])", "bond_dissociation_enthalpy_kcal_per_mol": 87.2}
{"bond": "C-H", "radicals_formed": "CN(C)CSS[CH]C1CC1 + hydrogen atom ([H])", "bond_dissociation_enthalpy_kcal_per_mol": 92.4}
{"bond": "C-H", "radicals_formed": "CN(C)CSSC[C]1CC1 + hydrogen atom ([H])", "bond_dissociation_enthalpy_kcal_per_mol": 107.4}
{"bond": "C-H", "radicals_formed": "CN(C)CSSCC1[CH]C1 + hydrogen atom ([H])", "bond_dissociation_enthalpy_kcal_per_mol": 108.9}

CN(C)CSSCc1cccs1

{"bond": "C-N", "radicals_formed": "methyl radical ([CH3]) + C[N]CSSCc1cccs1", "bond_dissociation_enthalpy_kcal_per_mol": 79.9}
{"bond": "C-N", "radicals_formed": "C[N]C + [CH2]SSCc1cccs1", "bond_dissociation_enthalpy_kcal_per_mol": 76.5}
{"bond": "C-S", "radicals_formed": "[CH2]N(C)C + [S]SCc1cccs1", "bond_dissociation_enthalpy_kcal_per_mol": 54.3}
{"bond": "S-S", "radicals_formed": "CN(C)C[S] + [S]Cc1cccs1", "bond_dissociation_enthalpy_kcal_per_mol": 68.4}
{"bond": "C-S", "radicals_formed": "CN(C)CS[S] + [CH2]c1cccs1", "bond_dissociation_enthalpy_kcal_per_mol": 46.3}
{"bond": "C-C", "radicals_formed": "[CH2]SSCN(C)C + [c]1cccs1", "bond_dissociation_enthalpy_kcal_per_mol": 103.4}
{"bond": "C-H", "radicals_formed": "[CH2]N(C)CSSCc1cccs1 + hydrogen atom ([H])", "bond_dissociation_enthalpy_kcal_per_mol": 92.2}
{"bond": "C-H", "radicals_formed": "CN(C)[CH]SSCc1cccs1 + hydrogen atom ([H])", "bond_dissociation_enthalpy_kcal_per_mol": 87.0}
{"bond": "C-H", "radicals_formed": "CN(C)CSS[CH]c1cccs1 + hydrogen atom ([H])", "bond_dissociation_enthalpy_kcal_per_mol": 84.0}
{"bond": "C-H", "radicals_formed": "CN(C)CSSCc1[c]ccs1 + hydrogen atom ([H])", "bond_dissociation_enthalpy_kcal_per_mol": 115.7}
{"bond": "C-H", "radicals_formed": "CN(C)CSSCc1c[c]cs1 + hydrogen atom ([H])", "bond_dissociation_enthalpy_kcal_per_mol": 114.7}
{"bond": "C-H", "radicals_formed": "CN(C)CSSCc1cc[c]s1 + hydrogen atom ([H])", "bond_dissociation_enthalpy_kcal_per_mol": 117.8}